Geometry, calculated (gas phase, Å, at the energy minimum):

CCc1ccc(S(C)(=O)=O)cn1, C8H11NO2S

Rotational constants (GHz): 2.288, 0.422, 0.400

23
CCc1ccc(S(C)(=O)=O)cn1
H -3.1851 -0.0253 2.0591
O -3.1543 -1.7372 -0.9939
H 2.7964 1.9162 0.6297
H -0.3015 -1.1246 2.0001
C -1.0842 -0.6090 0.0665
S -2.5962 -1.4794 0.3005
H 3.6091 -0.2113 -1.4177
H -3.7655 0.5624 0.4647
H 0.6329 1.2322 -2.1686
C -0.8294 0.0487 -1.1295
H -1.5555 0.0176 -1.9294
H 4.7128 0.8203 -0.5048
O -2.3517 -2.5472 1.2231
N 1.0363 0.0473 0.9549
C 0.3812 0.7100 -1.2567
H 2.6207 2.0733 -1.1182
C 2.6255 1.3616 -0.2926
H 3.7283 -0.3833 0.3349
C -3.6349 -0.3017 1.1097
C 3.7394 0.3339 -0.4835
C 1.2865 0.6935 -0.1935
H -4.5854 -0.8060 1.2706
C -0.1253 -0.5921 1.0745

CS(=O)(=O)[C@@H]1CCN(C(F)(F)F)C1, C6H10F3NO2S

Rotational constants (GHz): 1.511, 0.411, 0.385

23
CS(=O)(=O)[C@@H]1CCN(C(F)(F)F)C1
H 0.1220 0.5952 -2.2681
C -1.4799 0.9994 1.8540
H -0.3953 -2.1950 0.4642
N -0.5361 0.5898 0.9070
C 0.5572 -2.3403 -0.0358
C 0.2187 0.1892 -1.2615
H -1.5841 1.2880 -0.8054
O 1.8533 -1.6180 -2.1715
H 1.3768 -1.9622 0.5669
C -1.0600 0.3959 -0.4480
H 0.3129 2.4985 0.5400
C 0.6270 1.4716 0.7554
C 1.3429 0.8614 -0.4486
F -2.4657 0.1078 1.9451
O -0.5934 -2.0299 -2.3382
S 0.5372 -1.5339 -1.6079
F -2.0643 2.1858 1.5739
H 1.8677 1.6094 -1.0353
F -0.9125 1.1330 3.0507
H 0.7113 -3.3916 -0.2688
H -1.7423 -0.4488 -0.4957
H 1.2266 1.4687 1.6604
H 2.0798 0.1260 -0.1327

CO[C@@](O)(CN)CF, C4H10FNO2

Rotational constants (GHz): 2.440, 1.736, 1.393

18
CO[C@@](O)(CN)CF
H 1.1320 -1.9902 1.4101
C 0.2261 0.1632 -0.1248
H -2.4485 0.1634 -0.5880
O -0.4127 -0.8901 0.5582
H 1.9216 1.4639 0.0352
H -2.4791 1.6448 -1.2726
H 2.2646 -0.2269 0.4531
H -0.2461 -0.0788 -1.9368
C -0.8056 1.2825 -0.1421
C 0.3401 -2.0866 0.6652
H -0.3388 2.1765 -0.5529
H -1.1233 1.4863 0.8812
N -1.8802 0.8665 -1.0408
H 0.7685 -2.3670 -0.2964
C 1.5328 0.5751 0.5282
H -0.3532 -2.8562 0.9897
O 0.5735 -0.1908 -1.4306
F 1.3283 0.8643 1.8642